## Conformers, calculated (isolated molecules, atoms numbered as in the SMILES, hydrogens last, ±0.4 kJ/mol)

### CC(=O)O

| conformer | shape | relative energy (kJ/mol) |
| --- | --- | --- |
| 1 | C1-C2-O4-H8 -180° | 0.00 |
| 2 | C1-C2-O4-H8 0° | 21.49 |

### CC(=O)OC(=O)CC#N

| conformer | shape | relative energy (kJ/mol) |
| --- | --- | --- |
| 1 | C1-C2-O4-C5 164°; C2-O4-C5-O6 138°; O4-C5-C7-C8 -29° | 0.00 |
| 2 | C1-C2-O4-C5 159°; C2-O4-C5-O6 -29°; O4-C5-C7-C8 -40° | 6.99 |
| 3 | C1-C2-O4-C5 -38°; C2-O4-C5-O6 -8°; O4-C5-C7-C8 -179° | 7.64 |
| 4 | C1-C2-O4-C5 151°; C2-O4-C5-O6 -27°; O4-C5-C7-C8 171° | 7.70 |
| 5 | C1-C2-O4-C5 -175°; C2-O4-C5-O6 -147°; O4-C5-C7-C8 158° | 8.17 |

### CC(=O)OC(=O)CC(=O)O

| conformer | shape | relative energy (kJ/mol) |
| --- | --- | --- |
| 1 | C1-C2-O4-C5 -159°; C2-O4-C5-O6 -158°; O4-C5-C7-C8 45°; C5-C7-C8-O9 -2°; C7-C8-O10-H16 180° | 0.00 |
| 2 | C1-C2-O4-C5 40°; C2-O4-C5-O6 20°; O4-C5-C7-C8 78°; C5-C7-C8-O9 4°; C7-C8-O10-H16 -179° | 2.22 |
| 3 | C1-C2-O4-C5 -41°; C2-O4-C5-O6 -15°; O4-C5-C7-C8 -60°; C5-C7-C8-O9 144°; C7-C8-O10-H16 -179° | 7.90 |

### CC(=O)OC(=O)CC=O

| conformer | shape | relative energy (kJ/mol) |
| --- | --- | --- |
| 1 | C1-C2-O4-C5 158°; C2-O4-C5-O6 160°; O4-C5-C7-C8 -50°; C5-C7-C8-O9 10° | 0.00 |
| 2 | C1-C2-O4-C5 -41°; C2-O4-C5-O6 -19°; O4-C5-C7-C8 -80°; C5-C7-C8-O9 -2° | 1.82 |
| 3 | C1-C2-O4-C5 -171°; C2-O4-C5-O6 -141°; O4-C5-C7-C8 145°; C5-C7-C8-O9 -139° | 5.32 |
| 4 | C1-C2-O4-C5 -43°; C2-O4-C5-O6 -9°; O4-C5-C7-C8 -173°; C5-C7-C8-O9 135° | 6.94 |
| 5 | C1-C2-O4-C5 -41°; C2-O4-C5-O6 -7°; O4-C5-C7-C8 179°; C5-C7-C8-O9 -137° | 8.08 |

### CC(=O)OC(=O)CS(C)(=O)=O

| conformer | shape | relative energy (kJ/mol) |
| --- | --- | --- |
| 1 | C1-C2-O4-C5 -158°; C2-O4-C5-O6 -152°; O4-C5-C7-S8 63°; C5-C7-S8-C9 56° | 0.00 |
| 2 | C1-C2-O4-C5 50°; C2-O4-C5-O6 16°; O4-C5-C7-S8 103°; C5-C7-S8-C9 75° | 1.25 |
| 3 | C1-C2-O4-C5 34°; C2-O4-C5-O6 23°; O4-C5-C7-S8 65°; C5-C7-S8-C9 -87° | 3.91 |

### CC(=O)OC(=O)Cc1ccc(C(F)(F)F)cc1

| conformer | shape | relative energy (kJ/mol) |
| --- | --- | --- |
| 1 | C1-C2-O4-C5 163°; C2-O4-C5-O6 140°; O4-C5-C7-C8 -40°; C5-C7-C8-C9 -64°; C10-C11-C12-F13 -153° | 0.00 |
| 2 | C1-C2-O4-C5 165°; C2-O4-C5-O6 138°; O4-C5-C7-C8 -38°; C5-C7-C8-C9 -65°; C10-C11-C12-F13 115° | 0.20 |
| 3 | C1-C2-O4-C5 -40°; C2-O4-C5-O6 -15°; O4-C5-C7-C8 -76°; C5-C7-C8-C9 -82°; C10-C11-C12-F13 -33° | 3.66 |
| 4 | C1-C2-O4-C5 -178°; C2-O4-C5-O6 -119°; O4-C5-C7-C8 -150°; C5-C7-C8-C9 -90°; C10-C11-C12-F13 -151° | 5.46 |
| 5 | C1-C2-O4-C5 37°; C2-O4-C5-O6 6°; O4-C5-C7-C8 -84°; C5-C7-C8-C9 -81°; C10-C11-C12-F13 -90° | 6.83 |